Reaction enthalpies from bond strengths (calculated, gas phase, 298.15 K, bond dissociation enthalpies in kcal/mol, machine-learned potential, ±0.5 kcal/mol):

CC(C)(C)c1ccsn1 + Br -> CC(C)(C)Br + c1cnsc1
Broken: C-C in CC(C)(C)c1ccsn1 99.9, Br-H in Br 87.2
Formed: C-Br in CC(C)(C)Br 71.1, C-H in c1cnsc1 111.0
ΔH = 187.1 - 182.1 = 5.0 kcal/mol